Bond lengths and angles (calculated, gas phase, atoms numbered as in the SMILES, hydrogens last)

C=C(C)COC(=O)OCO

bond: length (Å)
C1=C2: 1.333
C2-C3: 1.498
C2-C4: 1.494
C4-O5: 1.445
O5-C6: 1.324
C6=O7: 1.209
C6-O8: 1.330
O8-C9: 1.440
C9-O10: 1.378
C1-H11: 1.081
C1-H12: 1.081
C3-H13: 1.089
C3-H14: 1.087
C3-H15: 1.091
C4-H16: 1.088
C4-H17: 1.091
C9-H18: 1.089
C9-H19: 1.083
O10-H20: 0.963

angle: value (degrees)
C1-C2-C3: 123.5
C1-C2-C4: 120.1
C3-C2-C4: 116.4
C2-C4-O5: 107.5
C4-O5-C6: 114.3
O5-C6-O7: 125.8
O5-C6-O8: 108.9
O7-C6-O8: 125.3
C6-O8-C9: 113.0
O8-C9-O10: 112.5

C=Cc1cc(F)c(S(C)(=O)=O)cc1O

bond: length (Å)
C1=C2: 1.336
C2-C3: 1.467
C3:C4: 1.397
C4:C5: 1.378
C5-F6: 1.341
C5:C7: 1.388
C7-S8: 1.769
S8-C9: 1.763
S8=O10: 1.429
S8=O11: 1.434
C7:C12: 1.390
C12:C13: 1.388
C13-O14: 1.363
C13:C3: 1.403
C1-H15: 1.081
C1-H16: 1.079
C2-H17: 1.081
C4-H18: 1.080
C9-H19: 1.085
C9-H20: 1.086
C9-H21: 1.088
C12-H22: 1.083
O14-H23: 0.960

angle: value (degrees)
C1-C2-C3: 124.8
C2-C3-C4: 122.2
C2-C3-C13: 119.7
C4-C3-C13: 118.1
C3-C4-C5: 120.5
C4-C5-F6: 118.9
C4-C5-C7: 121.3
F6-C5-C7: 119.8
C5-C7-S8: 122.6
C5-C7-C12: 118.9
S8-C7-C12: 118.5
C7-S8-C9: 103.7
C7-S8-O10: 108.7
C7-S8-O11: 106.5

CSc1c(C(=O)Nc2ncns2)cnn1C(C)C

bond: length (Å)
C1-S2: 1.812
S2-C3: 1.749
C3:C4: 1.396
C4-C5: 1.467
C5=O6: 1.220
C5-N7: 1.371
N7-C8: 1.373
C8:N9: 1.310
N9:C10: 1.365
C10:N11: 1.308
N11:S12: 1.657
C4:C13: 1.405
C13:N14: 1.326
N14:N15: 1.344
N15-C16: 1.464
C16-C17: 1.520
C16-C18: 1.519
N15:C3: 1.357
S12:C8: 1.718
C1-H19: 1.087
C1-H20: 1.086
C1-H21: 1.087
N7-H22: 1.013
C10-H23: 1.079
C13-H24: 1.076
C16-H25: 1.089
C17-H26: 1.089
C17-H27: 1.089
C17-H28: 1.088
C18-H29: 1.089
C18-H30: 1.088
C18-H31: 1.089

angle: value (degrees)
C1-S2-C3: 99.9
S2-C3-C4: 131.0
S2-C3-N15: 122.9
C4-C3-N15: 106.1
C3-C4-C5: 131.8
C3-C4-C13: 104.5
C5-C4-C13: 123.7
C4-C5-O6: 122.3
C4-C5-N7: 117.0
O6-C5-N7: 120.7
C5-N7-C8: 122.1
N7-C8-N9: 121.5
N7-C8-S12: 125.4
N9-C8-S12: 113.1

COC(=O)c1cccc2ccc(OC)cc12

bond: length (Å)
C1-O2: 1.430
O2-C3: 1.346
C3=O4: 1.209
C3-C5: 1.488
C5:C6: 1.382
C6:C7: 1.403
C7:C8: 1.371
C8:C9: 1.411
C9:C10: 1.420
C10:C11: 1.363
C11:C12: 1.416
C12-O13: 1.356
O13-C14: 1.417
C12:C15: 1.373
C15:C16: 1.421
C16:C5: 1.431
C16:C9: 1.422
C1-H17: 1.086
C1-H18: 1.087
C1-H19: 1.084
C6-H20: 1.079
C7-H21: 1.080
C8-H22: 1.082
C10-H23: 1.082
C11-H24: 1.080
C14-H25: 1.085
C14-H26: 1.091
C14-H27: 1.091
C15-H28: 1.075

angle: value (degrees)
C1-O2-C3: 114.3
O2-C3-O4: 121.8
O2-C3-C5: 111.9
O4-C3-C5: 126.2
C3-C5-C6: 118.3
C3-C5-C16: 121.6
C6-C5-C16: 120.1
C5-C6-C7: 121.5
C6-C7-C8: 119.5
C7-C8-C9: 120.8
C8-C9-C10: 120.4
C8-C9-C16: 120.4
C10-C9-C16: 119.2
C9-C10-C11: 121.2

NN[C@]12CCS[C@@H]1CNC2

bond: length (Å)
N1-N2: 1.429
N2-C3: 1.465
C3-C4: 1.520
C4-C5: 1.545
C5-S6: 1.851
S6-C7: 1.806
C7-C8: 1.517
C8-N9: 1.490
N9-C10: 1.485
C7-C3: 1.523
C10-C3: 1.519
N1-H11: 1.010
N1-H12: 1.014
N2-H13: 1.015
C4-H14: 1.089
C4-H15: 1.090
C5-H16: 1.089
C5-H17: 1.086
C7-H18: 1.092
C8-H19: 1.090
C8-H20: 1.088
N9-H21: 1.008
C10-H22: 1.092
C10-H23: 1.087

angle: value (degrees)
N1-N2-C3: 110.6
N2-C3-C4: 113.2
N2-C3-C7: 109.0
N2-C3-C10: 107.6
C4-C3-C7: 103.4
C4-C3-C10: 123.2
C7-C3-C10: 98.7
C3-C4-C5: 105.8
C4-C5-S6: 108.4
C5-S6-C7: 90.7
S6-C7-C8: 125.0
S6-C7-C3: 105.4
C8-C7-C3: 103.0
C7-C8-N9: 101.8

C#Cc1ccc2ccc(C=O)cc2n1

bond: length (Å)
C1#C2: 1.206
C2-C3: 1.436
C3:C4: 1.421
C4:C5: 1.366
C5:C6: 1.413
C6:C7: 1.419
C7:C8: 1.367
C8:C9: 1.418
C9-C10: 1.478
C10=O11: 1.210
C9:C12: 1.373
C12:C13: 1.415
C13:N14: 1.360
N14:C3: 1.319
C13:C6: 1.416
C1-H15: 1.062
C4-H16: 1.080
C5-H17: 1.082
C7-H18: 1.082
C8-H19: 1.080
C10-H20: 1.104
C12-H21: 1.082

angle: value (degrees)
C1-C2-C3: 177.8
C2-C3-C4: 118.8
C2-C3-N14: 117.6
C4-C3-N14: 123.6
C3-C4-C5: 119.0
C4-C5-C6: 119.2
C5-C6-C7: 122.9
C5-C6-C13: 117.4
C7-C6-C13: 119.6
C6-C7-C8: 120.5
C7-C8-C9: 119.9
C8-C9-C10: 120.1
C8-C9-C12: 120.8
C10-C9-C12: 119.0